# Electron affinities of radicals, calculated (gas phase, 298.15 K, ±2 kJ/mol)

radical,anion,electron affinity (kJ/mol)
[NH]c1cc([N+](=O)[O-])ccn1,[NH-]c1cc([N+](=O)[O-])ccn1,262
[NH]c1ccnc(C(=O)O)c1,[NH-]c1ccnc(C(=O)O)c1,283
Nc1ccnc(C([O])=O)c1,Nc1ccnc(C(=O)[O-])c1,332
[NH]c1ccnc(C2CC2)c1,[NH-]c1ccnc(C2CC2)c1,218
[NH]c1ccnc(C=O)c1,[NH-]c1ccnc(C=O)c1,256